**Calculated reaction enthalpies from bond strengths (gas phase, 298.15 K, bond dissociation enthalpies in kcal/mol, ±0.5 kcal/mol)**

CC(=N)OCCCl + ammonia (N) -> methylamine (CN) + N=COCCCl: ΔH 17.2 kcal/mol
  broken: C-C in CC(=N)OCCCl 95.8, N-H in ammonia (N) 107.2
  formed: C-N in methylamine (CN) 84.2, C-H in N=COCCCl 101.6

C=C(C)CC(=NC)OC + ammonia (N) -> methylamine (CN) + C=C(C)CC(O)=NC: ΔH 0.4 kcal/mol
  broken: C-O in C=C(C)CC(=NC)OC 72.0, N-H in ammonia (N) 107.2
  formed: C-N in methylamine (CN) 84.2, O-H in C=C(C)CC(O)=NC 94.6